## Heats of reaction (computed, isolated molecules, 298.15 K, machine-learned potential, ±3 kJ/mol)

| reaction | type | ΔH (kJ/mol) | ΔG (kJ/mol) |
| --- | --- | --- | --- |
| CN1CCOC(c2ccccc2)C1 + chlorine (ClCl) -> CN1CCOC(c2ccccc2Cl)C1 + hydrogen chloride (Cl) | chlorination of the aromatic ring | -124.6 | -121.0 |
| CN1CCOC(c2ccccc2)C1 + nitric acid (O[N+](=O)[O-]) -> CN1CCOC(c2cccc([N+](=O)[O-])c2)C1 + water (O) | nitration of the aromatic ring with nitric acid | -114.3 | -107.8 |
| CN1CCOC(c2ccccc2)C1 + nitric acid (O[N+](=O)[O-]) -> CN1CCOC(c2ccc([N+](=O)[O-])cc2)C1 + water (O) | nitration of the aromatic ring with nitric acid | -130.0 | -123.8 |
| CN1CCOC(c2ccccc2)C1 + chlorine (ClCl) -> CN1CCOC(c2cccc(Cl)c2)C1 + hydrogen chloride (Cl) | chlorination of the aromatic ring | -108.5 | -105.9 |
| CN1CCOC(c2ccccc2)C1 + chlorine (ClCl) -> CN1CC(c2ccccc2)OCC1Cl + hydrogen chloride (Cl) | chlorination of a saturated carbon | -121.6 | -121.7 |
| CN1CCOC(c2ccccc2)C1 + chlorine (ClCl) -> ClCN1CCOC(c2ccccc2)C1 + hydrogen chloride (Cl) | chlorination of a saturated carbon | -140.8 | -138.4 |
| CCc1cc2ccc(C=O)cc2o1 + hydrogen cyanide (C#N) -> CCc1cc2ccc(C(O)C#N)cc2o1 | addition of hydrogen cyanide to the carbonyl group | -34.6 | 10.3 |
| CCc1cc2ccc(C=O)cc2o1 + methylamine (CN) -> CCc1cc2ccc(C=NC)cc2o1 + water (O) | imine formation with methylamine | -18.6 | -14.1 |
| CCc1cc2ccc(C=O)cc2o1 + methane (C) -> ethane (CC) + Cc1cc2ccc(C=O)cc2o1 | exchange of groups with methane | 10.7 | 6.7 |
| CCc1cc2ccc(C=O)cc2o1 + nitric acid (O[N+](=O)[O-]) -> CCc1cc2ccc(C=O)c([N+](=O)[O-])c2o1 + water (O) | nitration of the aromatic ring with nitric acid | -87.4 | -82.4 |
| CCc1cc2ccc(C=O)cc2o1 + methanol (CO) -> CCc1cc2ccc(C(O)OC)cc2o1 | addition of methanol to the carbonyl group | -30.7 | 22.4 |
| CCc1cc2ccc(C=O)cc2o1 + nitric acid (O[N+](=O)[O-]) -> CCc1cc2cc([N+](=O)[O-])c(C=O)cc2o1 + water (O) | nitration of the aromatic ring with nitric acid | -104.6 | -98.8 |
| CCc1cc2ccc(C=O)cc2o1 + chlorine (ClCl) -> CC(Cl)c1cc2ccc(C=O)cc2o1 + hydrogen chloride (Cl) | chlorination of a saturated carbon | -116.1 | -113.1 |
| CCc1cc2ccc(C=O)cc2o1 + chlorine (ClCl) -> O=Cc1ccc2cc(CCCl)oc2c1 + hydrogen chloride (Cl) | chlorination of a saturated carbon | -115.7 | -112.3 |
| CC(=O)CCO[SiH2]C(F)F + chlorine (ClCl) -> O=C(CCl)CCO[SiH2]C(F)F + hydrogen chloride (Cl) | chlorination of a saturated carbon | -103.5 | -100.1 |
| CC(=O)CCO[SiH2]C(F)F + chlorine (ClCl) -> CC(=O)CC(Cl)O[SiH2]C(F)F + hydrogen chloride (Cl) | chlorination of a saturated carbon | -125.4 | -125.3 |
| CC(=O)CCO[SiH2]C(F)F + hydroxylamine (NO) -> CC(CCO[SiH2]C(F)F)=NO + water (O) | oxime formation | -34.9 | -29.2 |
| CC(=O)CCO[SiH2]C(F)F + methanol (CO) -> COC(C)(O)CCO[SiH2]C(F)F | addition of methanol to the carbonyl group | -23.9 | 31.8 |
| CC(=O)CCO[SiH2]C(F)F + water (O) -> CC(O)(O)CCO[SiH2]C(F)F | hydration of the carbonyl group | -20.5 | 29.1 |
| CC(=O)CCO[SiH2]C(F)F + methylamine (CN) -> CN=C(C)CCO[SiH2]C(F)F + water (O) | imine formation with methylamine | 1.2 | 5.4 |
| CC(=O)CCO[SiH2]C(F)F + methane (C) -> acetaldehyde (CC=O) + CCCO[SiH2]C(F)F | exchange of groups with methane | 48.1 | 35.6 |
| CC(=O)CCO[SiH2]C(F)F + hydrogen ([H][H]) -> CC(O)CCO[SiH2]C(F)F | hydrogenation of the C=O bond | -51.0 | -14.4 |
| C[Si](C)(C)CC(C(=O)O)C1CCC1 + methanol (CO) -> COC(=O)C(C[Si](C)(C)C)C1CCC1 + water (O) | esterification with methanol | -23.6 | -17.4 |
| C[Si](C)(C)CC(C(=O)O)C1CCC1 + methane (C) -> CC(C[Si](C)(C)C)C1CCC1 + formic acid (O=CO) | exchange of groups with methane | 42.2 | 33.7 |
| C[Si](C)(C)CC(C(=O)O)C1CCC1 + hydrogen ([H][H]) -> CCC(C)C(C[Si](C)(C)C)C(=O)O | opening of the four-membered ring with hydrogen | -141.4 | -109.9 |
| C[Si](C)(C)CC(C(=O)O)C1CCC1 + methane (C) -> CC[Si](C)(C)C + carboxymethylcyclobutane (O=C(O)CC1CCC1) | exchange of groups with methane | 20.3 | 6.6 |
| C[Si](C)(C)CC(C(=O)O)C1CCC1 -> C[Si](C)(C)CCC1CCC1 + carbon dioxide (O=C=O) | loss of carbon dioxide | -21.2 | -68.2 |
| C[Si](C)(C)CC(C(=O)O)C1CCC1 + methylamine (CN) -> CNC(=O)C(C[Si](C)(C)C)C1CCC1 + water (O) | condensation of the acid with methylamine | -31.0 | -28.6 |
| C[Si](C)(C)CC(C(=O)O)C1CCC1 + chlorine (ClCl) -> C[Si](C)(C)CC(Cl)(C(=O)O)C1CCC1 + hydrogen chloride (Cl) | chlorination of a saturated carbon | -114.8 | -108.0 |
| C[Si](C)(C)CC(C(=O)O)C1CCC1 + chlorine (ClCl) -> C[Si](C)(CCl)CC(C(=O)O)C1CCC1 + hydrogen chloride (Cl) | chlorination of a saturated carbon | -109.2 | -106.1 |
| Brc1cnccn1 + chlorine (ClCl) -> Clc1cncc(Br)n1 + hydrogen chloride (Cl) | chlorination of the aromatic ring | -121.8 | -119.9 |
| Brc1cnccn1 + chlorine (ClCl) -> Clc1nccnc1Br + hydrogen chloride (Cl) | chlorination of the aromatic ring | -116.6 | -114.3 |
| Brc1cnccn1 + nitric acid (O[N+](=O)[O-]) -> O=[N+]([O-])c1cncc(Br)n1 + water (O) | nitration of the aromatic ring with nitric acid | -103.6 | -98.3 |
| Brc1cnccn1 + nitric acid (O[N+](=O)[O-]) -> O=[N+]([O-])c1nccnc1Br + water (O) | nitration of the aromatic ring with nitric acid | -89.3 | -84.9 |
| Brc1cnccn1 + hydrogen chloride (Cl) -> Clc1cnccn1 + hydrogen bromide (Br) | exchange of bromine for chlorine | 2.5 | 2.5 |
| O=C(CN[N+](=O)[O-])OCc1ccccc1 + methane (C) -> CC(=O)OCc1ccccc1 + CN[N+](=O)[O-] | exchange of groups with methane | 11.4 | -3.1 |
| O=C(CN[N+](=O)[O-])OCc1ccccc1 + chlorine (ClCl) -> O=C(CN[N+](=O)[O-])OCc1ccc(Cl)cc1 + hydrogen chloride (Cl) | chlorination of the aromatic ring | -122.1 | -119.0 |
| O=C(CN[N+](=O)[O-])OCc1ccccc1 + methane (C) -> CCN[N+](=O)[O-] + O=COCc1ccccc1 | exchange of groups with methane | 33.7 | 22.4 |
| O=C(CN[N+](=O)[O-])OCc1ccccc1 + chlorine (ClCl) -> O=C(CN[N+](=O)[O-])OC(Cl)c1ccccc1 + hydrogen chloride (Cl) | chlorination of a saturated carbon | -118.7 | -116.9 |
| O=C(CN[N+](=O)[O-])OCc1ccccc1 + chlorine (ClCl) -> O=C(OCc1ccccc1)C(Cl)N[N+](=O)[O-] + hydrogen chloride (Cl) | chlorination of a saturated carbon | -106.2 | -103.6 |
| O=C(CN[N+](=O)[O-])OCc1ccccc1 + nitric acid (O[N+](=O)[O-]) -> O=C(CN[N+](=O)[O-])OCc1cccc([N+](=O)[O-])c1 + water (O) | nitration of the aromatic ring with nitric acid | -124.9 | -116.9 |
| O=C(CN[N+](=O)[O-])OCc1ccccc1 + water (O) -> O=C(O)CN[N+](=O)[O-] + benzyl alcohol (OCc1ccccc1) | hydrolysis of the C(=O)-O bond | 21.9 | 10.8 |
| O=C(CN[N+](=O)[O-])OCc1ccccc1 + nitric acid (O[N+](=O)[O-]) -> O=C(CN[N+](=O)[O-])OCc1ccccc1[N+](=O)[O-] + water (O) | nitration of the aromatic ring with nitric acid | -115.4 | -107.8 |
| C=C(C)CC(N=O)N(C)C + methane (C) -> propene (C=CC) + CCC(N=O)N(C)C | exchange of groups with methane | 24.6 | 14.9 |
| C=C(C)CC(N=O)N(C)C + water (O) -> CN(C)C(CC(C)(C)O)N=O | addition of water to the C=C bond | -62.9 | -12.0 |
| C=C(C)CC(N=O)N(C)C + water (O) -> CC(CO)CC(N=O)N(C)C | addition of water to the C=C bond | -34.4 | 15.6 |
| C=C(C)CC(N=O)N(C)C + chlorine (ClCl) -> C=C(CCl)CC(N=O)N(C)C + hydrogen chloride (Cl) | chlorination of a saturated carbon | -116.7 | -113.6 |
| C=C(C)CC(N=O)N(C)C + hydrogen bromide (Br) -> CC(CBr)CC(N=O)N(C)C | addition of hydrogen bromide to the C=C bond | -62.3 | -17.2 |
| C=C(C)CC(N=O)N(C)C + methane (C) -> C=C(C)CC + CN(C)CN=O | exchange of groups with methane | 24.3 | 15.2 |
| C=C(C)CC(N=O)N(C)C + hydrogen chloride (Cl) -> CC(CCl)CC(N=O)N(C)C | addition of hydrogen chloride to the C=C bond | -55.9 | -10.2 |
| C=C(C)CC(N=O)N(C)C + hydrogen ([H][H]) -> CC(C)CC(N=O)N(C)C | hydrogenation of the C=C bond | -119.2 | -82.7 |
| Sc1cccnc1Cl + chlorine (ClCl) -> Sc1cc(Cl)cnc1Cl + hydrogen chloride (Cl) | chlorination of the aromatic ring | -115.5 | -113.6 |
| Sc1cccnc1Cl + nitric acid (O[N+](=O)[O-]) -> O=[N+]([O-])c1ccc(S)c(Cl)n1 + water (O) | nitration of the aromatic ring with nitric acid | -114.3 | -108.1 |
| Sc1cccnc1Cl + nitric acid (O[N+](=O)[O-]) -> O=[N+]([O-])c1cnc(Cl)c(S)c1 + water (O) | nitration of the aromatic ring with nitric acid | -112.0 | -106.3 |
| Sc1cccnc1Cl + chlorine (ClCl) -> Sc1ccc(Cl)nc1Cl + hydrogen chloride (Cl) | chlorination of the aromatic ring | -123.4 | -121.5 |